## Conformers, calculated (isolated molecules, atoms numbered as in the SMILES, hydrogens last, ±0.1 kcal/mol)

### FC(F)(F)c1ccc(/C=C/C=C/C2CC2)cc1

{"conformer": "1", "shape": "F1-C2-C5-C6 -179°; C7-C8-C9-C10 -172°; C9-C10-C11-C12 -179°; C11-C12-C13-C14 89°", "relative_energy_kcal_per_mol": 0.00}
{"conformer": "2", "shape": "F1-C2-C5-C6 -11°; C7-C8-C9-C10 166°; C9-C10-C11-C12 -30°; C11-C12-C13-C14 -145°", "relative_energy_kcal_per_mol": 1.80}
{"conformer": "3", "shape": "F1-C2-C5-C6 163°; C7-C8-C9-C10 -2°; C9-C10-C11-C12 30°; C11-C12-C13-C14 89°", "relative_energy_kcal_per_mol": 3.08}

### FC(F)(F)c1ccc(/C=C/C=C\C2CC2)cc1

{"conformer": "1", "shape": "F1-C2-C5-C6 -45°; C7-C8-C9-C10 171°; C9-C10-C11-C12 178°; C11-C12-C13-C14 80°", "relative_energy_kcal_per_mol": 0.00}
{"conformer": "2", "shape": "F1-C2-C5-C6 172°; C7-C8-C9-C10 175°; C9-C10-C11-C12 179°; C11-C12-C13-C14 36°", "relative_energy_kcal_per_mol": 1.10}
{"conformer": "3", "shape": "F1-C2-C5-C6 165°; C7-C8-C9-C10 -162°; C9-C10-C11-C12 38°; C11-C12-C13-C14 158°", "relative_energy_kcal_per_mol": 1.24}
{"conformer": "4", "shape": "F1-C2-C5-C6 -27°; C7-C8-C9-C10 176°; C9-C10-C11-C12 24°; C11-C12-C13-C14 127°", "relative_energy_kcal_per_mol": 3.04}
{"conformer": "5", "shape": "F1-C2-C5-C6 -162°; C7-C8-C9-C10 169°; C9-C10-C11-C12 13°; C11-C12-C13-C14 69°", "relative_energy_kcal_per_mol": 3.29}

### FC(F)(F)c1ccc(/C=C\C=C/C2CC2)cc1

{"conformer": "1", "shape": "F1-C2-C5-C6 -52°; C7-C8-C9-C10 40°; C9-C10-C11-C12 49°; C11-C12-C13-C14 158°", "relative_energy_kcal_per_mol": 0.00}
{"conformer": "2", "shape": "F1-C2-C5-C6 -157°; C7-C8-C9-C10 143°; C9-C10-C11-C12 -49°; C11-C12-C13-C14 -158°", "relative_energy_kcal_per_mol": 0.03}
{"conformer": "3", "shape": "F1-C2-C5-C6 118°; C7-C8-C9-C10 -40°; C9-C10-C11-C12 176°; C11-C12-C13-C14 -152°", "relative_energy_kcal_per_mol": 0.60}

### FC(F)(F)c1ccc(/C=C\C=C\C2CC2)cc1

{"conformer": "1", "shape": "F1-C2-C5-C6 132°; C7-C8-C9-C10 -40°; C9-C10-C11-C12 177°; C11-C12-C13-C14 -145°", "relative_energy_kcal_per_mol": 0.00}
{"conformer": "2", "shape": "F1-C2-C5-C6 -55°; C7-C8-C9-C10 142°; C9-C10-C11-C12 176°; C11-C12-C13-C14 16°", "relative_energy_kcal_per_mol": 1.27}
{"conformer": "3", "shape": "F1-C2-C5-C6 48°; C7-C8-C9-C10 -140°; C9-C10-C11-C12 -176°; C11-C12-C13-C14 86°", "relative_energy_kcal_per_mol": 1.28}
{"conformer": "4", "shape": "F1-C2-C5-C6 128°; C7-C8-C9-C10 -40°; C9-C10-C11-C12 175°; C11-C12-C13-C14 38°", "relative_energy_kcal_per_mol": 1.52}
{"conformer": "5", "shape": "F1-C2-C5-C6 21°; C7-C8-C9-C10 43°; C9-C10-C11-C12 40°; C11-C12-C13-C14 144°", "relative_energy_kcal_per_mol": 3.48}